# Geometry and vibrations, calculated (gas phase, Å, at the energy minimum)

## N#CC[C@@H]1CCC=C[C@@H]1C1CCC1, C12H17N

Vibrational wavenumbers, cm⁻¹: 48, 81, 91, 108, 144, 151, 210, 232, 298, 316, 369, 379, 427, 439, 500, 560, 616, 632, 691, 772, 788, 800, 814, 890, 896, 912, 936, 941, 964, 966, 987, 992, 1004, 1021, 1046, 1068, 1106, 1117, 1128, 1178, 1187, 1203, 1209, 1229, 1253, 1260, 1264, 1268, 1275, 1295, 1297, 1308, 1336, 1354, 1375, 1380, 1395, 1404, 1435, 1477, 1482, 1490, 1495, 1502, 1517, 1696, 2294, 2980, 3016, 3038, 3041, 3048, 3050, 3054, 3066, 3069, 3070, 3094, 3107, 3114, 3115, 3133, 3145, 3169
Zero-point energy: 697.4 kJ/mol
Entropy at 298.15 K (vibrations below 60 cm^-1 counted as 60): 457.6 J/(mol K)
Rotational constants (GHz): 1.208, 0.564, 0.426

30
C12H17N
N 4.2388 -1.0709 -0.2938
C 3.2051 -0.6426 -0.0019
C 1.8827 -0.1191 0.3371
C 0.8072 -0.5937 -0.6536
C 1.1919 -0.2808 -2.0992
C 1.3796 1.2180 -2.3146
C 0.2853 2.0138 -1.6667
C -0.5838 1.4876 -0.7997
C -0.5513 0.0516 -0.3460
C -0.9655 -0.0704 1.1101
C -1.1038 -1.4843 1.7207
C -2.3423 -0.9811 2.4926
C -2.4492 0.1759 1.4750
H 1.9360 0.9702 0.3537
H 1.6422 -0.4489 1.3469
H 0.7117 -1.6757 -0.5385
H 0.3882 -0.6395 -2.7456
H 2.0975 -0.8193 -2.3789
H 2.3498 1.5418 -1.9237
H 1.4101 1.4377 -3.3831
H 0.2100 3.0641 -1.9217
H -1.3636 2.1144 -0.3813
H -1.2987 -0.5071 -0.9247
H -0.3322 0.5537 1.7455
H -1.3869 -2.2041 0.9508
H -0.2690 -1.8878 2.2913
H -3.1900 -1.6553 2.5850
H -2.0705 -0.6147 3.4811
H -2.7330 1.1590 1.8441
H -3.0967 -0.0925 0.6390

## CC(=O)[C@@H]1C[C@@H]1C1CC1, C8H12O

Vibrational wavenumbers, cm⁻¹: 46, 70, 124, 142, 183, 257, 279, 368, 386, 476, 596, 638, 746, 764, 806, 833, 848, 895, 920, 956, 970, 1000, 1028, 1050, 1054, 1074, 1079, 1117, 1130, 1150, 1200, 1205, 1210, 1225, 1261, 1322, 1385, 1428, 1458, 1473, 1474, 1484, 1496, 1525, 1756, 3042, 3111, 3140, 3143, 3144, 3146, 3165, 3179, 3196, 3227, 3241, 3243
Zero-point energy: 477.7 kJ/mol
Entropy at 298.15 K (vibrations below 60 cm^-1 counted as 60): 400.0 J/(mol K)
Rotational constants (GHz): 2.752, 1.096, 0.964

21
C8H12O
C -0.7227 2.8278 -0.5953
C 0.2385 1.8061 -0.0464
O 1.3800 1.7195 -0.4537
C -0.3009 0.9033 1.0020
C 0.6699 0.1164 1.8497
C -0.1315 -0.6075 0.8274
C 0.5023 -1.1862 -0.3870
C -0.3718 -1.8222 -1.4306
C 0.4941 -2.6800 -0.5471
H -0.2385 3.4163 -1.3677
H -1.0685 3.4794 0.2078
H -1.6001 2.3241 -1.0024
H -1.2287 1.2189 1.4573
H 0.4280 -0.0086 2.8938
H 1.7109 0.2862 1.6144
H -0.9770 -1.1759 1.1967
H 1.3779 -0.6638 -0.7427
H -1.4367 -1.8352 -1.2470
H -0.0894 -1.7110 -2.4660
H 1.3616 -3.1487 -0.9845
H 0.0027 -3.2590 0.2213